Computed bond dissociation enthalpy by substituent (isolated molecules, 298.15 K, from a machine-learned potential, ±0.02 eV)

{"substituent": "silyl", "molecule": "CP(C)CC(=O)OC(=O)C[SiH3]", "product": "CP(C)CC(=O)OC(=O)[CH][SiH3] + [H]", "bond_dissociation_enthalpy_ev": 4.115}
{"substituent": "cyano", "molecule": "CP(C)CC(=O)OC(=O)CC#N", "product": "CP(C)CC(=O)OC(=O)[CH]C#N + [H]", "bond_dissociation_enthalpy_ev": 3.955}
{"substituent": "amino", "molecule": "CP(C)CC(=O)OC(=O)CN", "product": "CP(C)CC(=O)OC(=O)[CH]N + [H]", "bond_dissociation_enthalpy_ev": 3.475}
{"substituent": "H", "molecule": "CC(=O)OC(=O)CP(C)C", "product": "[CH2]C(=O)OC(=O)CP(C)C + [H]", "bond_dissociation_enthalpy_ev": 4.253}
{"substituent": "cyclobutyl", "molecule": "CP(C)CC(=O)OC(=O)CC1CCC1", "product": "CP(C)CC(=O)OC(=O)[CH]C1CCC1 + [H]", "bond_dissociation_enthalpy_ev": 4.031}